## Computed molecules in contact (isolated molecules, best geometry found, against the relaxed molecules far apart, ±0.1 kcal/mol)

pair: binding energy (kcal/mol)
NCCC(=O)O with CC#N: 8.1
O=[N+]([O-])[C@@H](O)S with CF: 6.6
CS/C=C/CCl with C#C: 2.5
FC(F)CP with c1ccccc1: 4.9
CC(=O)C(C)C with c1ccncc1: 4.5
C=CC(=C)Br with C#N: 3.2
N#CNC(=O)O with CCl: 7.1
[SiH3]c1ccno1 with NC=O: 8.6
COC/C=C/Cl with FC(F)F: 3.7
OCCO with CC(N)=O: 11.0
CC(=O)[O-] with C: 3.5
O=C(F)C1CC1 with Fc1ccccc1: 4.2

19
NCCC(=O)O and CC#N, binding energy 8.1 kcal/mol
N -1.995 1.154 1.513
C -2.463 -0.038 0.811
C -1.473 -1.173 0.983
C -0.160 -0.916 0.296
O 0.112 0.094 -0.317
O 0.679 -1.942 0.436
H -2.717 1.860 1.523
H -1.207 1.541 1.010
H -3.410 -0.343 1.256
H -2.638 0.126 -0.257
H -1.266 -1.335 2.042
H -1.871 -2.109 0.589
H 1.520 -1.729 -0.008
C 2.732 1.259 -1.826
C 3.005 -0.074 -1.311
N 3.181 -1.135 -0.890
H 2.990 1.310 -2.881
H 1.670 1.454 -1.692
H 3.311 1.995 -1.276

14
O=[N+]([O-])[C@@H](O)S and CF, binding energy 6.6 kcal/mol
O 0.401 1.220 2.862
N 0.276 0.694 1.774
O -0.715 0.110 1.364
C 1.463 0.793 0.808
O 1.645 -0.395 0.174
S 1.185 2.240 -0.237
H 2.313 1.008 1.446
H 0.936 -0.529 -0.471
H 0.095 1.726 -0.825
C -1.587 -1.414 -1.359
F -0.438 -0.686 -1.694
H -1.301 -2.454 -1.238
H -1.980 -1.012 -0.432
H -2.295 -1.302 -2.173

17
CS/C=C/CCl and C#C, binding energy 2.5 kcal/mol
C 0.555 2.447 0.233
S -0.803 1.506 0.954
C -0.802 0.131 -0.127
C -1.910 -0.545 -0.430
C -1.978 -1.796 -1.244
Cl -0.414 -2.299 -1.932
H 0.298 2.791 -0.765
H 1.458 1.841 0.203
H 0.722 3.305 0.880
H 0.167 -0.193 -0.490
H -2.870 -0.199 -0.062
H -2.658 -1.669 -2.084
H -2.332 -2.631 -0.643
C 2.153 -0.463 1.659
C 3.136 -0.883 1.104
H 1.274 -0.082 2.123
H 4.003 -1.261 0.621